## Tautomeric equilibria, computed (gas phase, 298.15 K, ±0.014 to 0.04 eV)

tautomer A: tautomer B | ΔH (A to B) (eV) | ΔG (A to B) (eV)
OC1=CCC(Cl)=N1: Oc1ccc(Cl)[nH]1 | -0.189 | -0.210
O=C1CC=C(Cl)N1: Oc1ccc(Cl)[nH]1 | 0.397 | 0.394
OC1=NC(Cl)=CC1: Oc1ccc(Cl)[nH]1 | -0.039 | -0.067
O=C1CCC(Cl)=N1: Oc1ccc(Cl)[nH]1 | 0.373 | 0.368
O=CC1C=C(Cc2ccccc2)N=N1: O=Cc1cc(Cc2ccccc2)n[nH]1 | -1.343 | -1.317
OC=C1C=C(Cc2ccccc2)N=N1: O=Cc1cc(Cc2ccccc2)n[nH]1 | -1.004 | -1.008
O=Cc1cc(Cc2ccccc2)[nH]n1: O=Cc1cc(Cc2ccccc2)n[nH]1 | -0.002 | -0.004
CP(C)C1=CC=CCC1=O: CP(C)C1C=CC=CC1=O | -0.071 | -0.039
CP(C)c1ccccc1O: CP(C)C1C=CC=CC1=O | 0.770 | 0.767
CC=C(O)CC(C)(C)C: CCC(=O)CC(C)(C)C | -0.468 | -0.449
CCC(O)=CC(C)(C)C: CCC(=O)CC(C)(C)C | -0.556 | -0.548
N=c1cc(S)cc(CO)[nH]1: Nc1cc(S)cc(CO)n1 | -0.650 | -0.652
N=C1CC(=S)CC(CO)=N1: Nc1cc(S)cc(CO)n1 | -1.235 | -1.245
N=C1CC(=S)C=C(CO)N1: Nc1cc(S)cc(CO)n1 | -0.834 | -0.846
Nc1cc(=S)cc(CO)[nH]1: Nc1cc(S)cc(CO)n1 | -0.472 | -0.489
CC1CSC(=[N+]([O-])O)Cc2cc([N+](=O)[O-])c(OC#N)nc21: CC1CSC([N+](=O)[O-])Cc2cc([N+](=O)[O-])c(OC#N)nc21 | -0.440 | -0.434